Calculated heats of reaction (gas phase, 298.15 K, machine-learned potential, ±4 kJ/mol):

{"reaction": "CC(C)c1ccc2ccc(Br)cc2n1 + C = CC + CCc1ccc2ccc(Br)cc2n1", "type": "exchange of groups with methane", "delta_h_kj_per_mol": 17.6}
{"reaction": "CC(C)c1ccc2ccc(Br)cc2n1 + ClCl = CC(C)c1cc(Cl)c2ccc(Br)cc2n1 + Cl", "type": "chlorination of the aromatic ring", "delta_h_kj_per_mol": -123.0}
{"reaction": "CC(C)c1ccc2ccc(Br)nc2c1 + O[N+](=O)[O-] = CC(C)c1ccc2ccc(Br)nc2c1[N+](=O)[O-] + O", "type": "nitration of the aromatic ring with nitric acid", "delta_h_kj_per_mol": -100.9}
{"reaction": "CC(C)c1ccc2ccc(Br)nc2c1 + ClCl = CC(CCl)c1ccc2ccc(Br)nc2c1 + Cl", "type": "chlorination of a saturated carbon", "delta_h_kj_per_mol": -118.3}
{"reaction": "CC(C)c1ccc2ccc(C#N)cc2n1 + ClCl = CC(CCl)c1ccc2ccc(C#N)cc2n1 + Cl", "type": "chlorination of a saturated carbon", "delta_h_kj_per_mol": -121.8}
{"reaction": "CC(C)c1ccc2ccc(C#N)cc2n1 + ClCl = CC(C)c1ccc2c(Cl)cc(C#N)cc2n1 + Cl", "type": "chlorination of the aromatic ring", "delta_h_kj_per_mol": -118.4}
{"reaction": "CC(C)c1ccc2ccc(C#N)nc2c1 + O[N+](=O)[O-] = CC(C)c1cc2nc(C#N)ccc2cc1[N+](=O)[O-] + O", "type": "nitration of the aromatic ring with nitric acid", "delta_h_kj_per_mol": -105.1}
{"reaction": "CC(C)c1ccc2ccc(C#N)nc2c1 + ClCl = CC(C)(Cl)c1ccc2ccc(C#N)nc2c1 + Cl", "type": "chlorination of a saturated carbon", "delta_h_kj_per_mol": -129.6}
{"reaction": "CC(C)c1ccc2ccc(C(=O)O)cc2n1 + ClCl = CC(C)(Cl)c1ccc2ccc(C(=O)O)cc2n1 + Cl", "type": "chlorination of a saturated carbon", "delta_h_kj_per_mol": -131.5}
{"reaction": "CC(C)c1ccc2ccc(C(=O)O)cc2n1 + ClCl = CC(C)c1ccc2cc(Cl)c(C(=O)O)cc2n1 + Cl", "type": "chlorination of the aromatic ring", "delta_h_kj_per_mol": -97.6}
{"reaction": "CC(C)c1ccc2ccc(C(C)C)nc2c1 + ClCl = CC(C)c1ccc2ccc(C(C)CCl)nc2c1 + Cl", "type": "chlorination of a saturated carbon", "delta_h_kj_per_mol": -122.9}
{"reaction": "CC(C)c1ccc2ccc(C(C)C)nc2c1 + O[N+](=O)[O-] = CC(C)c1ccc2cc([N+](=O)[O-])c(C(C)C)cc2n1 + O", "type": "nitration of the aromatic ring with nitric acid", "delta_h_kj_per_mol": -112.6}